# Computed electron affinities of radicals (isolated molecules, 298.15 K, ±0.02 eV)

radical: anion, electron affinity (eV)
[CH2]S(=O)(=O)C=CCOO: [CH2-]S(=O)(=O)C=CCOO, 2.599
CS(=O)(=O)C=CCO[O]: CS(=O)(=O)C=CCO[O-], 2.007
[CH2]S(=O)(=O)c1ccc(SC)nn1: [CH2-]S(=O)(=O)c1ccc(SC)nn1, 2.594